Computed conformers of CC(C)(C)[C@@H]1C[C@@H](S(C)(=O)=O)CCC1=O (isolated molecules, atoms numbered as in the SMILES, hydrogens last, ±0.1 kcal/mol)

| conformer | shape | relative energy (kcal/mol) |
| --- | --- | --- |
| 1 | C1-C2-C5-C6 58°; C6-C7-S8-C9 -161° | 0.00 |
| 2 | C1-C2-C5-C6 60°; C6-C7-S8-C9 -63° | 0.14 |
| 3 | C1-C2-C5-C6 -71°; C6-C7-S8-C9 -174° | 1.79 |
| 4 | C1-C2-C5-C6 -72°; C6-C7-S8-C9 -63° | 1.85 |
| 5 | C1-C2-C5-C6 171°; C6-C7-S8-C9 65° | 1.86 |